# Geometry of OCCOCOC[SiH3], C4H12O3Si, computed (isolated molecules, Å, at the energy minimum)

20
C4H12O3Si
C -1.556 0.663 -2.505
H 2.030 -1.723 3.448
H 1.889 0.504 -0.669
C 0.139 -1.159 1.525
O 1.071 -0.912 0.461
H -0.122 -2.216 1.465
H -0.783 -0.596 1.359
H 0.532 0.157 -2.481
H 1.137 1.116 0.845
H -2.431 0.523 -1.865
H -0.112 -0.972 4.261
Si 0.910 -0.796 3.209
H -0.516 -1.020 -1.652
O -0.151 0.748 -0.626
C 1.045 0.412 0.016
H -1.746 0.173 -3.458
H 1.416 0.590 3.253
C -0.352 0.043 -1.845
H -1.053 2.433 -1.958
O -1.346 2.033 -2.781

Rotational constants (GHz): 5.055, 0.581, 0.576